## Enthalpies of isomers, computed (gas phase, 298.15 K)

### C7H12O3 (±0.2 kcal/mol)

isomer,enthalpy above the lowest of these (kcal/mol)
C=CO[C@H](/C=C/O)COC,3.0
C=CO[C@H](/C=C\O)COC,0.0

### C21H33NO2 (±0.3 kcal/mol)

isomer,enthalpy above the lowest of these (kcal/mol)
CCO[C@H]1C[C@H](C)C[C@@H](COc2ccncc2)[C@@H]2CCCC[C@@H]2C1,0.3
CCO[C@H]1C[C@@H](C)C[C@H](COc2ccncc2)[C@H]2CCCC[C@@H]2C1,6.3
CCO[C@H]1C[C@@H](C)C[C@H](COc2ccncc2)[C@H]2CCCC[C@H]2C1,0.3
CCO[C@H]1C[C@@H](C)C[C@H](COc2ccncc2)[C@@H]2CCCC[C@H]2C1,0.0

### C11H17NO2Si (±0.7 kcal/mol)

isomer,enthalpy above the lowest of these (kcal/mol)
C[Si](C)(C)N[C@H](C(=O)O)c1ccccc1,0.0
C[C@H](Cc1ccc(N)cc1)OC(=O)C[SiH3],42.0
C[Si](C)(C)[C@H](O)C(=O)Cc1ccncc1,35.5

### C7H8F5N (±0.6 kcal/mol)

isomer,enthalpy above the lowest of these (kcal/mol)
C=C[C@H](N/C=C/C(F)F)C(F)(F)F,1.2
C=C[C@H](N/C=C/C(F)(F)F)C(F)F,0.0

### C14H18O (±0.2 kcal/mol)

isomer,enthalpy above the lowest of these (kcal/mol)
c1ccc(O[C@H]2C[C@@H]3CCC[C@H]2C3)cc1,0.0
c1ccc(O[C@H]2C[C@H]3CCC[C@@H]2C3)cc1,1.2

### C13H16N2O4S2 (±0.3 kcal/mol)

isomer,enthalpy above the lowest of these (kcal/mol)
NC(=O)c1cc([C@H](CS)[C@H]2CNCO2)c(C(=O)O)cc1S,1.8
NC(=O)c1cc([C@H](CS)[C@@H]2CNCO2)c(C(=O)O)cc1S,0.0

### C11H10N2O4 (±0.3 kcal/mol)

isomer,enthalpy above the lowest of these (kcal/mol)
O=C(O)C/C=C/C=N\c1ccc([N+](=O)[O-])cc1,2.3
O=C(O)C/C=C\C=N/c1ccc([N+](=O)[O-])cc1,4.4
O=C(O)C/C=C/C=N/c1ccc([N+](=O)[O-])cc1,0.0
O=C(O)C/C=C\C=N\c1ccc([N+](=O)[O-])cc1,1.6

### C7H6BF3O3 (±0.6 kcal/mol)

isomer,enthalpy above the lowest of these (kcal/mol)
OB(O)c1cc(O)ccc1C(F)(F)F,0.0
OB(O)c1cccc(OC(F)(F)F)c1,3.9
OB(O)c1ccccc1OC(F)(F)F,1.4
OB(O)c1ccc(OC(F)(F)F)cc1,3.7